# Geometry and vibrations (computed, isolated molecules, Å, at the energy minimum)

## CC(=O)OCCCCCBr, C7H13BrO2

23
CC(=O)OCCCCCBr C7H13BrO2
O 1.2738 0.9715 1.1962
H -0.4925 -0.7847 1.4992
C 2.5455 2.1387 -0.4780
H -1.0812 -1.6477 -1.3630
H 1.0438 -2.5704 0.6748
H 3.4070 1.8935 0.1319
H -0.0407 -3.1255 1.9648
C 0.0082 -2.7453 0.9504
C -1.5694 0.3598 -0.8003
O 0.2118 1.9847 -0.5154
C -0.7448 -0.9112 -0.6327
H -1.6033 0.6412 -1.8540
H -0.9718 1.3373 1.0497
C 1.3018 1.6233 0.1823
H -1.7272 2.4047 -0.1492
H 2.4707 3.2148 -0.6145
H -1.8840 -1.7468 0.9948
C -0.8433 -1.5109 0.7621
H 0.3041 -0.7050 -0.8629
H 2.6450 1.6875 -1.4634
H -2.6009 0.1701 -0.4903
Br -0.5860 -4.2319 -0.1710
C -1.0666 1.5522 -0.0116

Frequencies (harmonic, cm-1): 19, 40, 61, 75, 98, 113, 148, 236, 249, 297, 357, 400, 462, 523, 584, 610, 638, 750, 795, 838, 886, 916, 967, 990, 1044, 1057, 1072, 1078, 1117, 1127, 1164, 1228, 1263, 1274, 1296, 1321, 1348, 1349, 1400, 1409, 1418, 1429, 1479, 1480, 1482, 1487, 1488, 1504, 1507, 1792, 3030, 3032, 3040, 3067, 3075, 3080, 3089, 3094, 3103, 3142, 3144, 3167, 3183
Zero-point energy: 122.8 kcal/mol
Entropy at 298.15 K (vibrations below 60 cm^-1 counted as 60): 469.5 J/(mol K)
Rotational constants (GHz): 1.913, 0.327, 0.303

## FC(F)(F)O/C=N\Cc1ccc(C(F)(F)F)cc1, C10H7F6NO

25
FC(F)(F)O/C=N\Cc1ccc(C(F)(F)F)cc1 C10H7F6NO
F -4.5821 2.4751 1.3255
N 1.3357 -1.4104 -0.5177
H -2.1622 2.9770 1.1109
H -1.0717 -1.4866 -0.7087
F -5.2255 0.6202 0.4355
C 4.8066 -1.7575 -0.3538
C -1.3147 -0.5117 -0.3147
H 2.7115 -2.8288 -1.0618
H 1.7359 0.6441 -0.4651
C -1.9239 2.0034 0.7087
C -4.3634 1.6346 0.3073
F -4.7029 2.2909 -0.8132
F 5.7367 -0.9583 0.1209
C -2.6389 -0.0905 -0.2462
H 0.1837 2.2289 0.9867
C -2.9419 1.1631 0.2669
C 2.4956 -1.8642 -0.6221
O 3.6055 -1.1551 -0.1746
F 5.0534 -1.9929 -1.6404
C -0.6071 1.5769 0.6377
C -0.2902 0.3171 0.1280
H -3.4321 -0.7412 -0.5840
C 1.1580 -0.1008 0.0881
F 4.8733 -2.9250 0.2820
H 1.5608 -0.1083 1.1043

Frequencies (harmonic, cm-1): 6, 9, 16, 44, 51, 86, 99, 124, 166, 212, 217, 314, 378, 386, 409, 424, 428, 467, 481, 502, 540, 584, 601, 625, 628, 645, 660, 731, 743, 780, 837, 847, 864, 899, 942, 971, 996, 1008, 1020, 1038, 1091, 1094, 1129, 1176, 1201, 1204, 1227, 1230, 1264, 1272, 1317, 1327, 1341, 1359, 1389, 1418, 1450, 1466, 1562, 1631, 1672, 1760, 3023, 3061, 3174, 3201, 3205, 3211, 3224
Zero-point energy: 103.6 kcal/mol
Entropy at 298.15 K (vibrations below 60 cm^-1 counted as 60): 542.5 J/(mol K)
Rotational constants (GHz): 1.704, 0.107, 0.105

## CC#CCC=C=CS(C)(=O)=O, C8H10O2S

21
CC#CCC=C=CS(C)(=O)=O C8H10O2S
H 4.4174 -2.7629 -0.8235
C -0.9398 1.1638 -0.7486
H 0.5119 -2.7008 0.5806
C 3.6190 -2.4847 -0.1389
H 0.5643 1.2928 0.8930
C 0.1158 0.6129 0.1792
C 0.5099 -0.6291 0.1457
O 1.8377 -3.5226 -1.7098
H -4.0764 2.6031 2.3378
C 0.9245 -1.8628 0.0357
C -2.8949 2.3718 0.6078
C -3.9667 3.0343 1.3447
H 3.8519 -1.5511 0.3640
H -0.4655 1.8804 -1.4219
S 2.1823 -2.2543 -1.1396
H -3.7590 4.0968 1.4555
H -1.3379 0.3599 -1.3657
C -2.0179 1.8261 -0.0143
O 2.4045 -1.1129 -1.9731
H -4.9145 2.9256 0.8212
H 3.4335 -3.2864 0.5703

Frequencies (harmonic, cm-1): 6, 25, 38, 44, 80, 162, 177, 205, 214, 273, 303, 329, 363, 369, 402, 490, 513, 536, 566, 694, 751, 773, 809, 864, 920, 975, 981, 1029, 1058, 1059, 1119, 1171, 1178, 1215, 1256, 1320, 1352, 1385, 1421, 1425, 1461, 1463, 1475, 1493, 1493, 2022, 2322, 3048, 3050, 3061, 3102, 3124, 3126, 3166, 3170, 3179, 3191
Zero-point energy: 101.2 kcal/mol
Entropy at 298.15 K (vibrations below 60 cm^-1 counted as 60): 482.4 J/(mol K)
Rotational constants (GHz): 3.421, 0.293, 0.291